**Enthalpies of isomers, calculated (gas phase, 298.15 K)**

C11H7N5O (±0.012 eV)

isomer                        enthalpy above the lowest of these (eV)
C(=C/c1ccc2cnnnc2n1)/c1ccon1  0.130
C(=C\c1ccc2cnnnc2n1)/c1ccon1  0.000

C13H16N4O5 (±0.04 eV)

isomer                                                    enthalpy above the lowest of these (eV)
CC(=O)N[C@@H](C)c1nc(Oc2cc([C@@H](O)CO)ccn2)no1           0.000
COC(=O)[C@@H]1C[C@@](OC#N)([C@H](C)c2ccon2)N[C@H](C=O)N1  1.677
COC(=O)[C@@H](O)c1cnc(N(C)C)nc1COc1ccno1                  1.112
CCO[C@@H](CO)c1ccc(OC(=O)N(N)c2cnon2)cc1                  2.600
CN/C(=N/OC=O)c1cc(OCc2ncoc2OC)[nH]c1C                     1.976

C8H16BNO2 (±0.01 eV)

isomer                       enthalpy above the lowest of these (eV)
OB(O)[C@@]12CCCC[C@H]1CCN2   0.067
OB(O)[C@@]12CCCC[C@@H]1CCN2  0.000

C4H10BrNSi (±0.007 eV)

isomer              enthalpy above the lowest of these (eV)
CN(/C=C/[SiH3])CBr  0.000
CN(/C=C\[SiH3])CBr  0.173